Computed electron affinities of radicals (gas phase, 298.15 K, ±1.9 kJ/mol)

radical: anion, electron affinity (kJ/mol)
[CH2]S(=O)C1=NCCO1: [CH2-]S(=O)C1=NCCO1, 196
N#C[CH]C1=NCCO1: N#C[CH-]C1=NCCO1, 229
[CH2]S(=O)(=O)C1=NCCO1: [CH2-]S(=O)(=O)C1=NCCO1, 248
[NH]C(=O)C1=NCCO1: [NH-]C(=O)C1=NCCO1, 300